**Computed conformers (gas phase, atoms numbered as in the SMILES, hydrogens last, ±0.4 kJ/mol)**

**C/C(=C/C(=O)O)B(O)O**

conformer: shape | ΔE (kJ/mol)
- 1: C2-C3-C4-O5 -1°; C3-C4-O6-H14 -180°; C1-C2-B7-O8 -179°; C2-B7-O8-H15 0°; C2-B7-O9-H16 -180°; hydrogen bond O8-H···O5 1.69 Å | 0.0
- 2: C2-C3-C4-O5 179°; C3-C4-O6-H14 179°; C1-C2-B7-O8 76°; C2-B7-O8-H15 -176°; C2-B7-O9-H16 -13° | 24.6
- 3: C2-C3-C4-O5 1°; C3-C4-O6-H14 180°; C1-C2-B7-O8 -85°; C2-B7-O8-H15 179°; C2-B7-O9-H16 -179° | 28.0

16
C/C(=C/C(=O)O)B(O)O conformer 1, 0.0 kJ/mol
C 1.074 -1.699 -0.526
C 0.311 -0.476 -0.094
C -0.369 0.192 -1.047
C -1.187 1.405 -0.891
O -1.425 2.040 0.117
O -1.697 1.786 -2.074
B 0.424 -0.143 1.461
O -0.163 0.877 2.112
O 1.212 -1.013 2.160
H 2.126 -1.599 -0.261
H 0.711 -2.576 0.010
H 0.988 -1.873 -1.597
H -0.340 -0.167 -2.068
H -2.217 2.581 -1.902
H -0.694 1.432 1.514
H 1.245 -0.768 3.087

16
C/C(=C/C(=O)O)B(O)O conformer 2, 24.6 kJ/mol
C -1.468 1.507 -0.063
C -0.516 0.343 -0.008
C -0.993 -0.909 -0.058
C -0.168 -2.122 0.036
O -0.597 -3.248 0.013
O 1.156 -1.859 0.156
B 1.009 0.736 0.123
O 1.451 1.150 1.338
O 1.843 0.852 -0.950
H -1.216 2.177 -0.887
H -1.387 2.093 0.854
H -2.499 1.180 -0.182
H -2.053 -1.111 -0.148
H 1.596 -2.714 0.229
H 2.368 1.431 1.304
H 1.473 0.492 -1.756

16
C/C(=C/C(=O)O)B(O)O conformer 3, 28.0 kJ/mol
C 1.558 -1.478 0.259
C 0.432 -0.520 0.012
C -0.583 -0.827 -0.806
C -1.653 0.159 -0.994
O -1.684 1.250 -0.469
O -2.624 -0.268 -1.822
B 0.476 0.879 0.752
O -0.020 0.923 2.022
O 1.202 1.870 0.156
H 2.511 -1.012 0.004
H 1.604 -1.735 1.319
H 1.448 -2.394 -0.319
H -0.660 -1.768 -1.333
H -3.272 0.446 -1.869
H 0.039 1.778 2.449
H 1.226 2.697 0.637

**C/C(=C\C(=O)O)B(O)O**

- 1: C2-C3-C4-O5 8°; C3-C4-O6-H14 -180°; C1-C2-B7-O8 179°; C2-B7-O8-H15 180°; C2-B7-O9-H16 0° | 0.0
- 2: C2-C3-C4-O5 4°; C3-C4-O6-H14 -180°; C1-C2-B7-O8 180°; C2-B7-O8-H15 0°; C2-B7-O9-H16 -180° | 3.0
- 3: C2-C3-C4-O5 -174°; C3-C4-O6-H14 180°; C1-C2-B7-O8 -179°; C2-B7-O8-H15 0°; C2-B7-O9-H16 -180° | 7.9

16
C/C(=C\C(=O)O)B(O)O conformer 1, 0.0 kJ/mol
C -0.602 0.101 1.513
C -0.025 -0.265 0.174
C 0.245 0.609 -0.812
C 0.033 2.072 -0.769
O -0.284 2.750 0.178
O 0.255 2.613 -1.988
B 0.294 -1.783 -0.100
O 0.796 -2.152 -1.308
O 0.089 -2.752 0.838
H -1.503 -0.487 1.704
H -0.848 1.152 1.593
H 0.112 -0.142 2.304
H 0.647 0.239 -1.745
H 0.104 3.561 -1.888
H 0.952 -3.097 -1.355
H -0.266 -2.419 1.662

16
C/C(=C\C(=O)O)B(O)O conformer 2, 3.0 kJ/mol
C -0.389 0.337 1.614
C -0.151 0.337 0.129
C 0.359 -0.720 -0.532
C 0.742 -2.000 0.091
O 0.592 -2.320 1.244
O 1.308 -2.828 -0.819
B -0.522 1.636 -0.688
O -0.359 1.784 -2.034
O -1.046 2.682 0.003
H -0.697 1.323 1.948
H 0.502 0.029 2.156
H -1.165 -0.381 1.877
H 0.529 -0.690 -1.601
H 1.526 -3.638 -0.342
H 0.015 1.022 -2.474
H -1.243 3.425 -0.573

16
C/C(=C\C(=O)O)B(O)O conformer 3, 7.9 kJ/mol
C -0.586 -0.809 -1.226
C 0.238 -0.102 -0.180
C -0.276 0.582 0.859
C -1.688 0.807 1.227
O -2.020 1.539 2.128
O -2.589 0.126 0.490
B 1.811 -0.172 -0.319
O 2.699 0.394 0.546
O 2.315 -0.852 -1.382
H -1.086 -1.676 -0.796
H 0.050 -1.147 -2.037
H -1.364 -0.163 -1.624
H 0.371 1.084 1.568
H -3.452 0.370 0.850
H 2.300 0.860 1.281
H 3.275 -0.843 -1.385

**C/C(=C/C(=O)O)C(=O)O**

- 1: C2-C3-C4-O5 -2°; C3-C4-O6-H14 180°; C1-C2-C7-O8 1°; C2-C7-O9-H15 0°; hydrogen bond O9-H···O5 1.61 Å | 0.0
- 2: C2-C3-C4-O5 -3°; C3-C4-O6-H14 180°; C1-C2-C7-O8 -75°; C2-C7-O9-H15 -180° | 5.3
- 3: C2-C3-C4-O5 178°; C3-C4-O6-H14 1°; C1-C2-C7-O8 -178°; C2-C7-O9-H15 -180°; hydrogen bond O6-H···O8 1.63 Å | 7.1
- 4: C2-C3-C4-O5 -177°; C3-C4-O6-H14 180°; C1-C2-C7-O8 78°; C2-C7-O9-H15 177° | 10.4
- 5: C2-C3-C4-O5 -155°; C3-C4-O6-H14 1°; C1-C2-C7-O8 -34°; C2-C7-O9-H15 180° | 24.9

15
C/C(=C/C(=O)O)C(=O)O conformer 1, 0.0 kJ/mol
C -1.439 -0.917 1.242
C -0.265 -0.302 0.543
C -0.441 0.174 -0.706
C 0.510 0.826 -1.620
O 1.676 1.105 -1.421
O -0.081 1.110 -2.786
C 0.987 -0.326 1.404
O 0.916 -0.831 2.496
O 2.118 0.194 0.961
H -1.203 -1.937 1.538
H -2.319 -0.911 0.606
H -1.647 -0.372 2.162
H -1.427 0.077 -1.137
H 0.586 1.537 -3.340
H 2.028 0.572 0.058

15
C/C(=C/C(=O)O)C(=O)O conformer 2, 5.3 kJ/mol
C -1.045 0.181 -1.812
C -0.330 -0.002 -0.511
C -0.127 0.987 0.363
C 0.550 0.766 1.653
O 0.929 -0.295 2.079
O 0.696 1.922 2.333
C 0.088 -1.416 -0.235
O -0.679 -2.274 0.108
O 1.377 -1.632 -0.532
H -1.369 1.211 -1.936
H -0.393 -0.090 -2.643
H -1.913 -0.477 -1.848
H -0.472 1.988 0.150
H 1.136 1.692 3.161
H 1.551 -2.561 -0.330

15
C/C(=C/C(=O)O)C(=O)O conformer 3, 7.1 kJ/mol
C -1.621 -0.048 1.033
C -0.362 -0.002 0.212
C -0.364 0.630 -0.978
C 0.643 0.894 -2.062
O 0.260 1.493 -3.036
O 1.898 0.488 -1.946
C 0.821 -0.681 0.805
O 1.941 -0.744 0.342
O 0.531 -1.259 1.975
H -1.467 0.426 2.001
H -2.425 0.466 0.514
H -1.924 -1.075 1.225
H -1.307 1.072 -1.271
H 2.030 0.012 -1.100
H 1.348 -1.673 2.286

15
C/C(=C/C(=O)O)C(=O)O conformer 4, 10.4 kJ/mol
C 1.993 0.084 0.609
C 0.550 -0.019 0.216
C -0.438 -0.065 1.115
C -1.880 -0.188 0.837
O -2.723 -0.174 1.698
O -2.177 -0.327 -0.469
C 0.347 -0.112 -1.265
O 0.512 -1.119 -1.899
O 0.076 1.083 -1.813
H 2.444 0.971 0.164
H 2.098 0.136 1.689
H 2.536 -0.784 0.235
H -0.206 -0.016 2.169
H -3.138 -0.404 -0.520
H 0.006 0.936 -2.766

**C/C(=C\C(=O)O)C(=O)O**

- 1: C2-C3-C4-O5 4°; C3-C4-O6-H14 -180°; C1-C2-C7-O8 3°; C2-C7-O9-H15 -180° | 0.0
- 2: C2-C3-C4-O5 3°; C3-C4-O6-H14 180°; C1-C2-C7-O8 -178°; C2-C7-O9-H15 180° | 1.3
- 3: C2-C3-C4-O5 -173°; C3-C4-O6-H14 180°; C1-C2-C7-O8 -2°; C2-C7-O9-H15 180° | 6.5
- 4: C2-C3-C4-O5 169°; C3-C4-O6-H14 -180°; C1-C2-C7-O8 178°; C2-C7-O9-H15 180° | 8.5
- 5: C2-C3-C4-O5 21°; C3-C4-O6-H14 1°; C1-C2-C7-O8 180°; C2-C7-O9-H15 -180° | 21.7

15
C/C(=C\C(=O)O)C(=O)O conformer 1, 0.0 kJ/mol
C -0.560 0.141 -1.637
C -0.497 0.026 -0.149
C 0.601 -0.044 0.620
C 1.996 -0.021 0.126
O 2.380 0.136 -1.005
O 2.848 -0.204 1.157
C -1.835 -0.026 0.516
O -2.874 -0.024 -0.093
O -1.784 -0.077 1.861
H -1.085 1.057 -1.906
H -1.151 -0.680 -2.038
H 0.429 0.143 -2.075
H 0.496 -0.133 1.690
H 3.736 -0.179 0.777
H -2.701 -0.115 2.158

15
C/C(=C\C(=O)O)C(=O)O conformer 2, 1.3 kJ/mol
C 0.085 0.212 -1.579
C 0.287 0.306 -0.101
C -0.311 -0.425 0.852
C -1.311 -1.488 0.621
O -1.720 -1.903 -0.435
O -1.743 -1.976 1.802
C 1.260 1.326 0.411
O 1.552 1.498 1.566
O 1.793 2.056 -0.587
H -0.222 1.180 -1.971
H 1.030 -0.035 -2.063
H -0.655 -0.538 -1.824
H -0.056 -0.231 1.884
H -2.389 -2.662 1.591
H 2.400 2.679 -0.168

15
C/C(=C\C(=O)O)C(=O)O conformer 3, 6.5 kJ/mol
C -0.483 1.523 0.186
C 0.012 0.135 0.434
C 0.193 -0.866 -0.443
C -0.040 -0.891 -1.902
O 0.049 -1.908 -2.544
O -0.345 0.290 -2.475
C 0.347 -0.126 1.869
O 0.255 0.712 2.730
O 0.766 -1.380 2.125
H -1.262 1.761 0.907
H 0.325 2.234 0.360
H -0.856 1.647 -0.821
H 0.546 -1.819 -0.081
H -0.455 0.098 -3.416
H 0.949 -1.409 3.071

15
C/C(=C\C(=O)O)C(=O)O conformer 4, 8.5 kJ/mol
C 1.413 -0.249 -0.309
C 0.053 -0.243 0.314
C -1.059 0.387 -0.096
C -1.272 1.249 -1.276
O -2.373 1.588 -1.632
O -0.158 1.648 -1.924
C -0.127 -1.047 1.570
O -1.139 -1.121 2.217
O 1.001 -1.698 1.916
H 1.728 -1.275 -0.491
H 2.136 0.179 0.384
H 1.433 0.309 -1.234
H -1.960 0.247 0.484
H -0.470 2.201 -2.652
H 0.793 -2.176 2.729

**C/C(=C/C(=O)O)C1CC1**

- 1: C2-C3-C4-O5 0°; C3-C4-O6-H14 180°; C1-C2-C7-C8 22° | 0.0
- 2: C2-C3-C4-O5 -164°; C3-C4-O6-H14 179°; C1-C2-C7-C8 -113° | 18.6
- 3: C2-C3-C4-O5 149°; C3-C4-O6-H14 -2°; C1-C2-C7-C8 -69° | 26.5
- 4: C2-C3-C4-O5 170°; C3-C4-O6-H14 7°; C1-C2-C7-C8 129° | 28.7

19
C/C(=C/C(=O)O)C1CC1 conformer 1, 0.0 kJ/mol
C 0.594 -0.399 1.779
C 0.352 -0.302 0.301
C 0.964 -1.189 -0.509
C 0.868 -1.239 -1.973
O 0.238 -0.521 -2.713
O 1.620 -2.258 -2.457
C -0.534 0.771 -0.188
C -0.782 2.010 0.642
C -1.873 1.003 0.487
H 1.129 -1.312 2.026
H 1.189 0.450 2.120
H -0.340 -0.384 2.340
H 1.594 -1.951 -0.073
H 1.505 -2.232 -3.415
H -0.535 0.905 -1.255
H -0.864 2.941 0.102
H -0.303 2.084 1.606
H -2.702 1.232 -0.163
H -2.120 0.392 1.342

19
C/C(=C/C(=O)O)C1CC1 conformer 2, 18.6 kJ/mol
C 1.569 -0.399 1.450
C 0.731 0.105 0.312
C 1.333 0.454 -0.838
C 0.723 0.977 -2.071
O 1.302 0.995 -3.132
O -0.527 1.469 -1.938
C -0.737 0.207 0.561
C -1.709 -0.675 -0.164
C -1.466 -0.879 1.305
H 1.306 -1.426 1.700
H 1.380 0.200 2.343
H 2.630 -0.360 1.214
H 2.402 0.325 -0.937
H -0.770 1.777 -2.821
H -1.082 1.216 0.744
H -1.296 -1.406 -0.842
H -2.643 -0.237 -0.479
H -0.909 -1.758 1.595
H -2.238 -0.586 1.999

19
C/C(=C/C(=O)O)C1CC1 conformer 3, 26.5 kJ/mol
C 1.315 -1.032 -1.062
C 0.329 -0.650 0.002
C 0.373 -1.265 1.196
C -0.499 -1.019 2.371
O -0.789 -1.882 3.153
O -0.937 0.248 2.569
C -0.678 0.396 -0.330
C -0.226 1.837 -0.519
C -0.730 1.046 -1.684
H 1.881 -0.162 -1.400
H 0.803 -1.440 -1.934
H 2.018 -1.771 -0.689
H 1.075 -2.072 1.355
H -0.562 0.825 1.896
H -1.637 0.278 0.154
H 0.836 2.026 -0.467
H -0.853 2.617 -0.114
H -0.011 0.738 -2.426
H -1.708 1.283 -2.070

19
C/C(=C/C(=O)O)C1CC1 conformer 4, 28.7 kJ/mol
C -1.612 0.674 -1.266
C -0.464 0.572 -0.303
C 0.381 1.607 -0.169
C 1.529 1.806 0.755
O 2.289 2.726 0.609
O 1.681 0.964 1.795
C -0.415 -0.714 0.456
C 0.832 -1.571 0.553
C -0.312 -2.008 -0.308
H -1.656 1.653 -1.736
H -2.552 0.495 -0.741
H -1.534 -0.088 -2.042
H 0.242 2.471 -0.805
H 1.035 0.252 1.723
H -1.087 -0.751 1.307
H 1.718 -1.210 0.054
H 1.012 -2.104 1.474
H -0.916 -2.838 0.021
H -0.172 -1.936 -1.376

**C/C(=C\C(=O)O)C1CC1**

- 1: C2-C3-C4-O5 3°; C3-C4-O6-H14 180°; C1-C2-C7-C8 -89° | 0.0
- 2: C2-C3-C4-O5 -174°; C3-C4-O6-H14 179°; C1-C2-C7-C8 -160° | 7.0
- 3: C2-C3-C4-O5 -14°; C3-C4-O6-H14 -3°; C1-C2-C7-C8 158° | 21.8
- 4: C2-C3-C4-O5 -6°; C3-C4-O6-H14 0°; C1-C2-C7-C8 -91° | 22.3
- 5: C2-C3-C4-O5 134°; C3-C4-O6-H14 -5°; C1-C2-C7-C8 -161° | 28.6

19
C/C(=C\C(=O)O)C1CC1 conformer 1, 0.0 kJ/mol
C 1.186 0.517 1.412
C 0.446 0.034 0.203
C -0.113 -1.179 0.063
C -0.128 -2.247 1.075
O 0.304 -2.223 2.203
O -0.730 -3.353 0.574
C 0.351 1.043 -0.883
C -0.814 2.006 -0.879
C -0.672 0.988 -1.975
H 0.638 1.350 1.856
H 2.157 0.908 1.105
H 1.321 -0.258 2.156
H -0.597 -1.440 -0.867
H -0.704 -4.008 1.283
H 1.302 1.490 -1.144
H -0.618 3.042 -1.105
H -1.584 1.828 -0.143
H -1.374 0.169 -1.982
H -0.370 1.333 -2.952

19
C/C(=C\C(=O)O)C1CC1 conformer 2, 7.0 kJ/mol
C 1.226 0.414 -1.280
C 0.057 0.214 -0.363
C -0.926 -0.694 -0.486
C -1.123 -1.749 -1.491
O -2.121 -2.431 -1.526
O -0.119 -1.936 -2.377
C 0.062 1.156 0.788
C -0.694 0.917 2.058
C 0.799 0.756 2.045
H 1.198 -0.216 -2.158
H 1.259 1.460 -1.588
H 2.148 0.221 -0.730
H -1.734 -0.687 0.230
H -0.418 -2.661 -2.941
H 0.192 2.192 0.502
H -1.107 1.779 2.557
H -1.286 0.019 2.144
H 1.407 1.498 2.539
H 1.182 -0.254 2.079

19
C/C(=C\C(=O)O)C1CC1 conformer 3, 21.8 kJ/mol
C 0.705 -1.205 -1.368
C 0.061 -0.185 -0.481
C 0.467 1.088 -0.339
C 1.640 1.699 -1.004
O 2.525 1.120 -1.573
O 1.683 3.055 -0.924
C -1.104 -0.701 0.282
C -1.611 -0.075 1.545
C -0.853 -1.371 1.614
H 1.448 -0.776 -2.028
H -0.066 -1.714 -1.947
H 1.187 -1.963 -0.747
H -0.112 1.738 0.306
H 0.901 3.380 -0.472
H -1.845 -1.194 -0.335
H -2.676 -0.100 1.717
H -1.113 0.806 1.921
H 0.157 -1.327 1.994
H -1.394 -2.277 1.837

19
C/C(=C\C(=O)O)C1CC1 conformer 4, 22.3 kJ/mol
C -0.823 -1.070 1.451
C -0.132 -0.123 0.519
C 1.190 -0.091 0.282
C 2.203 -1.003 0.862
O 2.027 -1.835 1.710
O 3.453 -0.841 0.353
C -1.055 0.816 -0.168
C -1.626 0.420 -1.510
C -0.697 1.595 -1.396
H -1.226 -0.506 2.295
H -1.673 -1.520 0.936
H -0.161 -1.838 1.829
H 1.565 0.667 -0.395
H 3.447 -0.150 -0.314
H -1.767 1.286 0.500
H -2.674 0.603 -1.691
H -1.228 -0.478 -1.957
H -1.115 2.584 -1.492
H 0.292 1.483 -1.812